**Electron affinities of radicals, computed (gas phase, 298.15 K, machine-learned potential, ±0.02 eV)**

radical,anion,electron affinity (eV)
[NH]C1C=CC=C1,[NH-]C1C=CC=C1,0.972
[O]c1cnco1,[O-]c1cnco1,2.166
CCc1cnc([NH])nc1,CCc1cnc([NH-])nc1,2.312
[C]#CCC(C#C)N=O,[C-]#CCC(C#C)N=O,3.257
[C]#CC(CC#C)N=O,[C-]#CC(CC#C)N=O,3.590
[C]#CCC=CP(=O)(O)O,[C-]#CCC=CP(=O)(O)O,3.728
C#CCC=CP([O])(=O)O,C#CCC=CP(=O)([O-])O,4.318